Ge14 clusters (±0.5 kcal/mol), computed

| isomer | shape | relative energy (kcal/mol) |
| --- | --- | --- |
| A | compact | 0 |
| B | compact | 5 |
| C | compact | 11 |
| D | compact | 13 |
| E | compact | 13 |

Isomer A (Å):
Ge (3.03, -0.44, 0.43); Ge (0.76, -1.83, -0.80); Ge (0.44, -0.78, 1.54); Ge (0.60, 1.02, -0.30); Ge (-1.29, -2.34, -2.22); Ge (-1.52, 1.76, -1.50); Ge (2.96, 0.03, -2.27); Ge (-1.68, -2.12, 0.47); Ge (-1.83, 0.59, 0.94); Ge (0.37, -0.06, -2.63); Ge (2.98, 1.88, -0.52); Ge (-1.93, -0.03, -3.52); Ge (-2.87, -0.50, -1.13); Ge (3.21, -2.29, -1.25)

Isomer B (Å):
14
Ge14
Ge      0.154      2.888      0.190
Ge     -0.167     -2.403      2.084
Ge      1.077     -1.515     -2.068
Ge     -1.594      2.557     -1.553
Ge     -0.040      0.201      1.532
Ge     -2.311      1.955      0.788
Ge     -0.618      2.446      2.548
Ge     -1.632     -1.868     -1.978
Ge      1.920      0.323     -0.307
Ge     -2.078     -1.176      0.658
Ge     -0.413     -3.243     -0.283
Ge     -0.587      0.293     -1.034
Ge      1.944     -2.464      0.102
Ge      2.174     -0.991      2.109

Isomer C (Å):
atom,x,y,z
Ge,-0.751,2.113,-3.693
Ge,-1.984,-0.092,-3.046
Ge,-2.606,-0.292,-0.527
Ge,0.827,2.284,-1.619
Ge,-0.517,1.310,0.290
Ge,-1.672,-0.053,2.568
Ge,-2.150,2.112,-1.467
Ge,-0.473,-1.939,-2.180
Ge,-0.182,-2.108,2.574
Ge,-0.460,2.150,2.665
Ge,1.680,-0.020,-0.745
Ge,1.017,0.126,2.443
Ge,0.770,0.054,-3.182
Ge,-0.338,-1.314,0.232

---

Li4 clusters (±0.5 kcal/mol)

| isomer | shape | relative energy (kcal/mol) |
| --- | --- | --- |
| A | flat | 0 |
| B | compact | 9 |

Isomer A (Å):
Li -0.947 0.330 -0.943
Li 0.469 2.640 0.318
Li 0.737 -0.258 0.989
Li -0.688 -2.566 -0.260

Isomer B (Å):
4
Li4
Li      2.200     -0.374      0.524
Li      0.541      0.962     -1.343
Li     -0.186      0.409      1.812
Li     -0.822     -1.307     -0.344

---

Se3 clusters (from a machine-learned potential, ±0.05 eV)

isomer,shape,neighbours per atom,mean bond (Å),relative energy (eV)
A,flat,2.0,2.35,0.0
B,flat,1.3,2.21,0.1

Isomer A (Å):
Se 0.024 -0.374 0.443
Se -0.466 0.323 -1.746
Se 1.760 0.281 -0.997

Isomer B (Å):
atom,x,y,z
Se,1.397,-0.058,0.765
Se,1.637,1.673,-0.582
Se,-0.099,2.065,-1.887

---

Zn13 clusters (machine-learned potential, ±0.5 kcal/mol)

| isomer | shape | relative energy (kcal/mol) |
| --- | --- | --- |
| A | compact | 0 |
| B | long | 1 |
| C | long | 5 |
| D | compact | 7 |
| E | compact | 7 |

Isomer A (Å):
Zn 0.040 0.364 2.313
Zn -1.366 1.375 -2.259
Zn -0.318 1.654 0.141
Zn -2.233 0.081 1.228
Zn 2.637 0.349 2.164
Zn 3.160 0.360 -0.385
Zn -3.353 -0.108 -1.268
Zn 2.482 -1.971 0.835
Zn -2.473 -2.163 -0.096
Zn -2.825 2.177 -0.248
Zn -1.097 -1.265 -2.123
Zn -0.104 -1.276 0.269
Zn 0.906 0.276 -1.685

Isomer B (Å):
Zn (1.18, 0.88, 2.23); Zn (2.07, -1.37, 1.33); Zn (3.00, 2.64, 1.51); Zn (4.72, 1.22, 2.82); Zn (0.23, -0.24, -0.02); Zn (1.18, 0.97, -2.16); Zn (-1.23, 1.37, 1.46); Zn (4.79, -1.11, 1.61); Zn (0.51, 3.28, 1.40); Zn (-0.55, 2.27, -0.81); Zn (2.77, 0.62, -0.16); Zn (2.00, 3.04, -0.83); Zn (3.32, -0.81, 3.76)

Isomer C (Å):
Zn (1.96, 1.33, 2.92); Zn (1.76, -0.82, 1.23); Zn (3.86, 2.34, 1.47); Zn (4.20, -0.06, 2.20); Zn (1.24, 0.05, -1.14); Zn (3.65, 0.13, -0.27); Zn (0.31, 1.34, 0.89); Zn (4.06, -1.71, 4.25); Zn (1.56, 3.48, 1.55); Zn (1.75, -2.53, 3.30); Zn (4.53, 2.40, -0.97); Zn (1.97, 2.49, -0.79); Zn (1.93, -0.36, 5.02)